Calculated positions (Å), displacements from the relaxed shape (Å), forces (meV/Å, ±9) and work on the way back, half of force times distance (meV), distorted molecules. Atoms in the order of the SMILES, hydrogens last

O=C(COC(F)(F)F)/N=C\Cc1ccccc1

atom x y z dx dy dz Fx Fy Fz work
O1 0.875 0.315 -2.332 0.000 0.000 0.000 1 3 -17 0
C2 0.085 1.166 -1.988 0.000 0.000 0.000 33 -22 50 0
C3 -0.879 1.754 -3.002 0.000 0.000 0.000 -37 20 9 0
O4 -2.005 2.412 -2.417 0.000 0.000 0.000 25 -10 -4 0
C5 -3.063 1.624 -2.198 0.000 0.000 0.000 -1 -7 -14 0
F6 -2.751 0.541 -1.466 0.000 0.000 0.000 -3 10 -8 0
F7 -3.606 1.167 -3.330 0.000 0.000 0.000 1 -6 14 0
F8 -3.975 2.318 -1.548 0.000 0.000 0.000 -2 0 3 0
N9 0.107 1.804 -0.756 0.000 0.000 0.000 -27 15 -55 0
C10 -0.114 1.205 0.342 0.000 0.000 0.000 116 -283 200 0
C11 -0.509 -0.230 0.539 0.000 0.000 0.000 389 -425 1604 0
C12 0.561 -0.975 1.474 -0.018 -0.035 0.163 1652 3114 -14169 1224
C13 1.771 -1.278 0.670 0.000 0.000 0.000 -518 -441 2516 0
C14 2.788 -1.910 1.375 0.000 0.000 0.000 -242 381 -1083 0
C15 2.627 -2.204 2.727 0.000 0.000 0.000 -618 52 848 0
C16 1.444 -1.861 3.371 0.000 0.000 0.000 1205 -681 560 0
C17 0.424 -1.231 2.664 0.000 0.000 0.000 -1674 -1716 9145 0
H18 -1.188 0.969 -3.688 0.000 0.000 0.000 -1 -10 -8 0
H19 -0.349 2.522 -3.560 0.000 0.000 0.000 8 5 -9 0
H20 0.024 1.788 1.250 0.000 0.000 0.000 -18 22 -7 0
H21 -1.440 -0.256 1.107 0.000 0.000 0.000 -229 154 -114 0
H22 -0.678 -0.714 -0.421 0.000 0.000 0.000 254 -223 173 0
H23 1.896 -1.039 -0.379 0.000 0.000 0.000 -391 137 127 0
H24 3.706 -2.175 0.871 0.000 0.000 0.000 66 -26 2 0
H25 3.419 -2.694 3.273 0.000 0.000 0.000 -14 -1 25 0
H26 1.312 -2.085 4.420 0.000 0.000 0.000 43 -19 -10 0
H27 -0.499 -0.972 3.165 0.000 0.000 0.000 -19 -42 220 0

Sum of the work: 1224 meV. Energy above the relaxed shape: 1098 meV

CC\C=C/C=C/C=C\[C@@H]1CO1

atom x y z dx dy dz Fx Fy Fz work
C1 1.869 -4.520 -0.666 0.068 -0.148 -0.099 -14167 5483 18947 1825
C2 2.117 -2.982 -0.153 0.032 0.013 -0.182 -1770 -2608 6483 635
C3 2.029 -1.855 -1.021 0.012 0.065 -0.012 4811 -6791 -2500 177
C4 1.166 -0.975 -1.147 -0.074 -0.151 -0.148 -4009 9264 728 605
C5 0.323 -0.376 -0.009 0.020 0.066 -0.045 -894 -3880 1672 175
C6 -0.479 0.715 0.091 -0.070 0.012 0.099 9235 -1770 -11782 917
C7 -1.352 0.857 0.968 -0.009 -0.232 -0.060 -4618 -250 7426 173
C8 -1.939 1.951 1.129 0.107 -0.284 0.046 -6331 10498 -2109 1878
C9 -2.050 3.266 0.022 -0.058 -0.060 -0.077 4446 -4887 3798 129
C10 -2.098 4.568 0.658 0.112 -0.146 0.140 808 4154 -4725 589
O11 -3.125 3.940 -0.155 0.117 -0.054 -0.006 -5778 1553 911 383
H12 2.329 -4.577 -1.325 -0.166 0.014 0.053 13518 -2900 -18311 1628
H13 0.832 -4.436 -0.960 0.041 -0.019 0.011 -380 -587 -279 4
H14 1.900 -5.181 0.208 -0.006 -0.028 0.024 618 110 -739 12
H15 3.019 -3.049 0.428 -0.069 -0.052 -0.037 1010 337 -306 38
H16 1.379 -2.791 1.075 -0.013 0.003 0.230 1528 -563 -3763 444
H17 2.657 -2.083 -1.944 -0.015 -0.024 -0.081 -460 690 1011 46
H18 1.460 -0.241 -1.956 0.146 -0.098 -0.116 -1236 -665 644 95
H19 0.079 -1.137 0.960 -0.093 -0.039 0.071 1058 1809 -2787 183
H20 -0.346 1.468 -0.874 -0.074 0.108 -0.016 -648 -1667 2734 88
H21 -1.534 0.401 1.887 -0.061 0.022 0.050 552 -2643 981 21
H22 -2.711 2.358 1.836 0.009 -0.045 -0.078 931 -1514 111 -34
H23 -1.536 3.199 -0.867 -0.128 0.032 -0.070 1897 -586 -1583 75
H24 -1.797 5.436 -0.088 -0.034 -0.081 -0.034 367 -1650 1790 -30
H25 -2.341 5.074 1.547 0.057 0.155 -0.018 -483 -935 1647 101

Sum of the work: 10156 meV. Energy above the relaxed shape: 9897 meV